Heart of single atoms of C, H, N and O, C7H6N2O5, calculated

Start (Å):
H 0.05 1.09 0.06
C 0.45 1.98 -0.05
N 1.31 2.45 0.05
N 2.37 2.49 0.03
H 3.11 1.84 0.06
C 3.58 0.70 -0.04
H 3.17 -0.18 0.00
H 2.44 -0.98 0.02
C 1.79 -1.65 -0.08
O 0.90 -2.40 0.05
H 0.25 -3.27 0.00
O -0.86 -2.42 -0.00
C -1.70 -1.69 0.03
C -2.56 -1.11 -0.06
O -3.06 -0.15 -0.09
C -3.49 0.80 -0.13
O -3.17 1.85 0.04
C -2.33 2.56 0.04
H -1.35 2.54 -0.09
O -0.41 2.15 -0.03

Relaxed: C3H2O2, CHN2O, CH3 and 2 CO (carbon monoxide)
Energy released: 5852 kJ/mol, ±2%

Heated to 2200 K, 1.5 ps at each temperature: C2H4N2O, C3H2O2 and 2 CO (carbon monoxide)

---

Heart of single atoms of H, O and Si, Si5H6O9

Start (Å):
Si (0.03, 1.16, 0.03); O (0.56, 2.29, 0.05); Si (1.53, 3.00, 0.02); H (2.86, 2.94, -0.12); O (3.68, 2.12, -0.11); Si (4.12, 0.98, 0.07); Si (3.70, -0.10, -0.04); O (2.96, -1.09, -0.07); H (2.12, -1.96, -0.01); H (1.05, -2.79, 0.04); O (0.13, -3.75, -0.02); O (-1.09, -2.98, 0.03); H (-1.95, -1.97, 0.03); Si (-2.95, -1.14, -0.04); O (-3.65, -0.18, 0.01); O (-3.96, 0.89, -0.10); O (-3.69, 2.07, -0.07); H (-2.78, 2.93, -0.09); O (-1.62, 3.03, 0.13); H (-0.58, 2.46, 0.04)

Relaxed: Si5H4O5, H2O2 and O2 (oxygen)
Energy released: 2175 kcal/mol, ±2%

Relaxed positions (Å):
Si -1.28 1.01 0.35
O 0.27 1.17 -0.11
Si 1.32 2.48 -0.21
H 4.41 3.32 -0.56
O 4.53 2.46 -0.97
Si 3.26 1.40 -0.90
Si 3.96 -0.37 -2.44
O 2.98 -1.61 -2.08
H 2.32 -1.61 -1.37
H 0.67 -2.85 -0.34
O 0.94 -1.92 -0.27
O 1.31 -1.84 1.12
H 0.46 -1.58 1.51
Si -2.06 -1.07 1.01
O -3.62 -0.78 1.50
O -6.30 1.95 0.33
O -5.26 1.95 0.94
H -4.02 0.09 1.44
O -1.99 2.48 0.47
H -1.44 3.26 0.34

---

Pair of linked rings of single atoms of C, H and S, C9H6S9

Start (Å):
H (2.85, 0.14, -0.13); H (2.25, 1.35, -0.11); C (1.32, 2.33, 0.11); S (-0.04, 2.67, 0.05); S (-1.47, 2.50, 0.06); H (-2.19, 1.20, -0.07); H (-2.64, 0.01, 0.02); S (-2.43, -1.21, 0.03); S (-1.29, -2.48, -0.16); C (0.02, -2.55, -0.05); S (1.37, -2.14, 0.04); S (2.33, -1.23, 0.01); H (5.59, -0.07, -0.12); C (5.02, -0.04, 1.20); H (4.11, -0.13, 2.30); C (2.91, -0.12, 2.77); S (1.36, -0.01, 2.35); C (0.49, -0.01, 1.30); C (0.25, -0.12, 0.03); C (0.44, -0.03, -1.32); C (1.41, -0.08, -2.38); S (2.78, -0.01, -2.59); S (4.14, -0.01, -2.31); C (5.04, 0.01, -1.23)

Relaxed: C7H3S4, H2S2, CHS and CS2
Energy released: 1690 kcal/mol, ±2%

Relaxed positions (Å):
H (2.87, -2.29, 0.99); H (3.85, 2.70, 0.13); C (3.10, 2.88, -0.64); S (1.78, 3.86, -0.29); S (-2.04, 1.89, -0.10); H (-0.90, 1.68, 0.58); H (-2.08, -0.44, -1.25); S (-2.72, -0.04, -0.14); S (-0.40, -3.42, -1.28); C (0.22, -3.92, 0.05); S (0.85, -4.42, 1.38); S (4.18, -1.97, 0.73); H (4.10, 1.57, -2.02); C (4.15, -0.34, 0.63); H (2.72, 0.12, 3.34); C (2.10, -0.49, 4.00); S (0.79, -1.10, 3.28); C (0.71, -0.71, 1.60); C (0.81, -0.50, 0.40); C (0.99, -0.25, -0.92); C (1.26, -0.01, -2.09); S (1.85, 0.45, -3.58); S (2.15, 2.48, -3.15); C (3.28, 2.25, -1.86)

Heated to 2200 K, 1.5 ps at each temperature: C5HS2, C2H2S2, H2S2, CHS and CS2

---

Snake of single atoms of C and H, C6H6

Start (Å):
H (-0.07, -0.07, 0.07); C (0.56, 0.84, -0.06); H (1.41, 1.41, 0.03); C (2.17, 0.72, 0.01); H (2.75, -0.16, 0.01); C (3.30, -1.08, -0.09); H (4.11, -1.36, -0.04); C (4.81, -0.63, 0.01); H (5.37, 0.22, -0.04); C (5.96, 1.26, -0.03); H (6.97, 1.28, 0.02); C (7.66, 0.43, 0.03)

Relaxed: 3 C2H2
Energy released: 2535 kJ/mol, ±2%

Relaxed positions (Å):
H (1.46, 3.31, -0.58); C (1.52, 2.26, -0.40); H (2.61, 1.72, -0.32); C (1.46, 1.03, -0.17); H (2.56, -1.05, 0.28); C (3.37, -1.72, 0.46); H (5.11, -3.13, 0.85); C (4.30, -2.46, 0.66); H (6.91, 0.42, -0.24); C (5.92, 0.84, -0.26); H (4.96, 0.15, -0.04); C (4.84, 1.47, -0.32)

---

Star of single atoms of C, H, N and O, C6H7N3O5

Start (Å):
N (-0.00, 4.51, 0.06); H (-0.41, 3.23, -0.07); H (-0.81, 2.10, -0.01); N (-1.20, 0.76, -0.05); H (-1.62, -0.43, -0.05); H (-2.03, -1.59, -0.04); N (-2.48, -2.98, 0.01); H (-1.19, -2.65, -0.07); C (-0.22, -1.81, -0.02); O (0.93, -1.09, 0.06); H (1.98, -0.26, -0.09); C (2.99, 0.55, -0.01); H (3.89, 1.25, -0.11); C (1.99, 1.35, -0.08); O (0.63, 1.34, -0.03); C (-1.92, 1.48, 0.00); O (-3.26, 1.39, -0.01); C (-3.05, 0.53, -0.10); O (1.24, -2.59, 0.09); O (2.21, -3.30, -0.02); C (2.03, -1.72, -0.02)

Relaxed: C2H2O, 2 H2N, CHN, CO2 (carbon dioxide) and 2 CO
Energy released: 52.1 eV, ±2%

Relaxed positions (Å):
N (-0.46, 4.55, 0.19); H (0.40, 4.00, 0.26); H (-1.19, 3.82, 0.22); N (-2.68, 0.52, 0.09); H (-2.87, -0.48, -0.02); H (-4.11, -2.72, -0.29); N (-3.20, -2.27, -0.24); H (-2.50, -3.00, -0.33); C (0.20, -1.42, -0.13); O (1.18, -0.88, 0.01); H (4.26, -0.04, -0.13); C (4.29, 1.03, -0.16); H (5.20, 1.58, -0.35); C (3.18, 1.70, 0.03); O (2.19, 2.29, 0.21); C (-2.45, 1.66, 0.21); O (-6.66, 0.45, -0.04); C (-6.14, -0.55, -0.12); O (2.82, -3.42, 0.08); O (4.27, -4.02, -0.02); C (3.95, -2.74, -0.02)

---

Tree of single atoms of Cl, Na and O, Na4Cl4O4

Start (Å):
O (-0.09, -0.06, -0.03); Na (0.19, 2.19, -0.02); Cl (0.05, 4.52, 0.08); O (0.06, 6.91, -0.01); Na (0.09, 9.12, -0.02); Cl (0.00, 11.31, 0.06); O (-4.96, 4.87, 0.05); Na (-2.47, 4.09, -0.03); Cl (2.46, 3.95, 0.05); O (4.83, 4.87, -0.00); Na (-3.19, 9.00, 0.06); Cl (3.30, 8.85, -0.12)

Relaxed: Na4Cl4O4
Energy released: 14.4 eV, ±2%

Heated to 2200 K, 1.5 ps at each temperature: Na4Cl3O3 and ClO